**Tautomers (computed, gas phase, 298.15 K, machine-learned potential, ±0.8 kcal/mol)**

tautomer A,tautomer B,ΔH (A to B) (kcal/mol),ΔG (A to B) (kcal/mol),B at equilibrium (%)
O=S(=O)(NC1CC1CN=c1cn[nH]o1)c1ccncc1,O=S(=O)(NC1CC1CNc1cnno1)c1ccncc1,-21.4,-21.7,>99
COC(O)(C=C(O)O)Cc1ccc(N)cc1,COC(O)(CC(=O)O)Cc1ccc(N)cc1,-22.8,-22.5,>99